## Calculated reaction enthalpies from bond strengths (gas phase, 298.15 K, bond dissociation enthalpies in kJ/mol, ±2 kJ/mol)

COC(N)C(=O)NCC=O + ClCl (chlorine) -> COC(N)C(=O)NCCl + O=CCl: ΔH -109.1 kJ/mol
  broken: C-C in COC(N)C(=O)NCC=O 321.2, Cl-Cl in ClCl (chlorine) 242.0
  formed: C-Cl in COC(N)C(=O)NCCl 325.2, C-Cl in O=CCl 347.1